Bond dissociation enthalpies (calculated, isolated molecules, 298.15 K, ±0.5 kcal/mol)

COC(=O)c1cncc(C(=O)O)c1

bond	radicals formed	bond dissociation enthalpy (kcal/mol)
C-O	[CH3] (methyl radical) + [O]C(=O)c1cncc(C(=O)O)c1	89.3
C-O	C[O] (methoxy radical) + O=[C]c1cncc(C(=O)O)c1	101.5
C-C	CO[C]=O + O=C(O)c1c[c]cnc1	107.3
C-C	COC(=O)c1c[c]cnc1 + O=[C]O	106.1
C-O	COC(=O)c1cncc([C]=O)c1 + [OH] (hydroxyl radical)	110.0
C-H	[CH2]OC(=O)c1cncc(C(=O)O)c1 + [H] (hydrogen atom)	99.6
C-H	COC(=O)c1[c]ncc(C(=O)O)c1 + [H] (hydrogen atom)	108.6
C-H	COC(=O)c1cn[c]c(C(=O)O)c1 + [H] (hydrogen atom)	108.6
O-H	COC(=O)c1cncc(C([O])=O)c1 + [H] (hydrogen atom)	110.7
C-H	COC(=O)c1[c]c(C(=O)O)cnc1 + [H] (hydrogen atom)	114.6

CS(=O)(=O)c1cccc(C(=O)OCO)c1

bond	radicals formed	bond dissociation enthalpy (kcal/mol)
C-S	[CH3] (methyl radical) + O=C(OCO)c1cccc([S](=O)=O)c1	72.2
C-S	C[S](=O)=O + O=C(OCO)c1c[c]ccc1	82.4
C-C	CS(=O)(=O)c1c[c]ccc1 + O=[C]OCO	108.3
C-O	CS(=O)(=O)c1cccc([C]=O)c1 + [O]CO	100.3
C-O	CS(=O)(=O)c1cccc(C([O])=O)c1 + [CH2]O	94.2
C-O	[CH2]OC(=O)c1cccc(S(C)(=O)=O)c1 + [OH] (hydroxyl radical)	100.6
C-H	[CH2]S(=O)(=O)c1cccc(C(=O)OCO)c1 + [H] (hydrogen atom)	104.4
C-H	CS(=O)(=O)c1[c]ccc(C(=O)OCO)c1 + [H] (hydrogen atom)	114.7
C-H	CS(=O)(=O)c1c[c]cc(C(=O)OCO)c1 + [H] (hydrogen atom)	113.6
C-H	CS(=O)(=O)c1cc[c]c(C(=O)OCO)c1 + [H] (hydrogen atom)	114.5
C-H	CS(=O)(=O)c1cccc(C(=O)O[CH]O)c1 + [H] (hydrogen atom)	98.3
O-H	CS(=O)(=O)c1cccc(C(=O)OC[O])c1 + [H] (hydrogen atom)	107.5
C-H	CS(=O)(=O)c1[c]c(C(=O)OCO)ccc1 + [H] (hydrogen atom)	115.4

COc1ccc(-c2ccccc2)s1

bond	radicals formed	bond dissociation enthalpy (kcal/mol)
C-O	[CH3] (methyl radical) + [O]c1ccc(-c2ccccc2)s1	46.1
C-O	C[O] (methoxy radical) + [c]1ccc(-c2ccccc2)s1	102.5
C-C	COc1cc[c]s1 + [c]1ccccc1 (phenyl radical)	123.7
C-H	[CH2]Oc1ccc(-c2ccccc2)s1 + [H] (hydrogen atom)	98.2
C-H	COc1[c]cc(-c2ccccc2)s1 + [H] (hydrogen atom)	116.1
C-H	COc1c[c]c(-c2ccccc2)s1 + [H] (hydrogen atom)	114.5
C-H	COc1ccc(-c2[c]cccc2)s1 + [H] (hydrogen atom)	112.5
C-H	COc1ccc(-c2c[c]ccc2)s1 + [H] (hydrogen atom)	112.6
C-H	COc1ccc(-c2cc[c]cc2)s1 + [H] (hydrogen atom)	113.1

Fc1ccc(CC(F)Cl)cc1

bond	radicals formed	bond dissociation enthalpy (kcal/mol)
C-F	[F] (fluorine atom) + FC(Cl)Cc1cc[c]cc1	126.6
C-C	Fc1cc[c]cc1 + [CH2]C(F)Cl	104.2
C-C	[CH2]c1ccc(F)cc1 + F[CH]Cl	80.0
C-F	Fc1ccc(C[CH]Cl)cc1 + [F] (fluorine atom)	112.1
C-Cl	F[CH]Cc1ccc(F)cc1 + [Cl] (chlorine atom)	85.9
C-H	Fc1[c]cc(CC(F)Cl)cc1 + [H] (hydrogen atom)	115.3
C-H	Fc1c[c]c(CC(F)Cl)cc1 + [H] (hydrogen atom)	112.8
C-H	Fc1ccc([CH]C(F)Cl)cc1 + [H] (hydrogen atom)	89.9
C-H	F[C](Cl)Cc1ccc(F)cc1 + [H] (hydrogen atom)	98.3

O=CCCCB(O)O

bond	radicals formed	bond dissociation enthalpy (kcal/mol)
C-C	[CH]=O (formyl radical) + [CH2]CCB(O)O	84.7
C-C	[CH2]C=O + [CH2]CB(O)O	82.7
C-C	[CH2]CC=O + [CH2]B(O)O	85.9
C-B	[CH2]CCC=O + O[B]O	104.5
B-O	O=CCCC[B]O + [OH] (hydroxyl radical)	151.2
C-H	O=[C]CCCB(O)O + [H] (hydrogen atom)	90.4
C-H	O=C[CH]CCB(O)O + [H] (hydrogen atom)	93.0
C-H	O=CC[CH]CB(O)O + [H] (hydrogen atom)	98.0
C-H	O=CCC[CH]B(O)O + [H] (hydrogen atom)	97.1
O-H	[O]B(O)CCCC=O + [H] (hydrogen atom)	116.2

CC=Cc1cccc(CO)c1

bond	radicals formed	bond dissociation enthalpy (kcal/mol)
C-C	[CH3] (methyl radical) + [CH]=Cc1cccc(CO)c1	102.6
C-C	[CH]=CC + OCc1c[c]ccc1	116.5
C-C	CC=Cc1c[c]ccc1 + [CH2]O	99.0
C-O	[CH2]c1cccc(C=CC)c1 + [OH] (hydroxyl radical)	81.3
C-H	[CH2]C=Cc1cccc(CO)c1 + [H] (hydrogen atom)	82.9
C-H	C[C]=Cc1cccc(CO)c1 + [H] (hydrogen atom)	107.7
C-H	CC=[C]c1cccc(CO)c1 + [H] (hydrogen atom)	104.0
C-H	CC=Cc1[c]ccc(CO)c1 + [H] (hydrogen atom)	112.1
C-H	CC=Cc1c[c]cc(CO)c1 + [H] (hydrogen atom)	112.5
C-H	CC=Cc1cc[c]c(CO)c1 + [H] (hydrogen atom)	113.0
C-H	CC=Cc1cccc([CH]O)c1 + [H] (hydrogen atom)	83.2
O-H	CC=Cc1cccc(C[O])c1 + [H] (hydrogen atom)	105.1
C-H	CC=Cc1[c]c(CO)ccc1 + [H] (hydrogen atom)	111.9